Calculated isomers (isolated molecules, 298.15 K):

C7H8O2 (±0.008 eV):

isomer: ΔH relative to the lowest isomer listed (eV)
CC#CC/C=C/C(=O)O: 0.000
CC#CC/C=C\C(=O)O: 0.105

C17H16O (±0.012 eV):

C=C(/C=C/Cc1ccccc1)Oc1ccccc1: 0.000
C=C(/C=C\Cc1ccccc1)Oc1ccccc1: 0.097

C10H10O (±0.02 eV):

CC(=O)[C@@H]1C=CC2=CC=C[C@@H]21: 0.000
C#C[C@H]1C=C[C@@H](C(C)=O)C=C1: 1.168
C1=C[C@@H]2C(=C1)C=C[C@@H]2[C@H]1CO1: 1.261
CC#C[C@H]1C=C[C@@H](C=O)C=C1: 1.304
C#C[C@H]1C=C[C@@H]([C@@H]2CO2)C=C1: 2.417